Conformers, computed (gas phase, atoms numbered as in the SMILES, hydrogens last, machine-learned potential, ±0.1 kcal/mol):

CC[C@H](C)c1cnc(/N=N/c2cc3c([nH]2)CCS3)nn1

conformer: shape | ΔE (kcal/mol)
1: C1-C2-C3-C4 -176°; C2-C3-C5-C6 -120°; N7-C8-N9-N10 -19°; N9-N10-C11-C12 178° | 0.00
2: C1-C2-C3-C4 -176°; C2-C3-C5-C6 -123°; N7-C8-N9-N10 16°; N9-N10-C11-C12 -179° | 0.03
3: C1-C2-C3-C4 -62°; C2-C3-C5-C6 65°; N7-C8-N9-N10 -22°; N9-N10-C11-C12 178° | 1.11
4: C1-C2-C3-C4 -64°; C2-C3-C5-C6 63°; N7-C8-N9-N10 -148°; N9-N10-C11-C12 178° | 1.74
5: C1-C2-C3-C4 59°; C2-C3-C5-C6 -85°; N7-C8-N9-N10 142°; N9-N10-C11-C12 176° | 1.88

O=CCC(=O)/C=C\CC(=O)O

1: O1-C2-C3-C4 -135°; C2-C3-C4-O5 -58°; C3-C4-C6-C7 177°; C6-C7-C8-C9 -177°; C7-C8-C9-O10 0° | 0.00
2: O1-C2-C3-C4 -105°; C2-C3-C4-O5 -95°; C3-C4-C6-C7 157°; C6-C7-C8-C9 94°; C7-C8-C9-O10 101°; hydrogen bond O11-H···O5 1.79 Å | 0.33
3: O1-C2-C3-C4 -5°; C2-C3-C4-O5 -111°; C3-C4-C6-C7 152°; C6-C7-C8-C9 95°; C7-C8-C9-O10 104°; hydrogen bond O11-H···O5 1.79 Å | 0.38
4: O1-C2-C3-C4 -3°; C2-C3-C4-O5 -113°; C3-C4-C6-C7 177°; C6-C7-C8-C9 -178°; C7-C8-C9-O10 3° | 0.42
5: O1-C2-C3-C4 131°; C2-C3-C4-O5 -3°; C3-C4-C6-C7 -152°; C6-C7-C8-C9 60°; C7-C8-C9-O10 -3° | 1.13

19
O=CCC(=O)/C=C\CC(=O)O conformer 1, 0.00 kcal/mol
O 0.7595 -3.3809 -2.9968
C 0.9206 -2.2265 -2.6939
C 1.5895 -1.7899 -1.4085
C 0.7909 -0.6708 -0.7670
O 0.5944 0.3573 -1.3918
C 0.2634 -0.8979 0.5908
C -0.4137 0.0231 1.2930
C -0.7495 1.4031 0.8338
C -1.4470 2.2048 1.8991
O -1.7315 1.8251 3.0045
O -1.7289 3.4452 1.4590
H 0.5836 -1.4036 -3.3443
H 1.7341 -2.6520 -0.7635
H 2.5600 -1.3685 -1.6806
H 0.4492 -1.8653 1.0370
H -0.7560 -0.2330 2.2878
H 0.1386 1.9474 0.5108
H -1.3828 1.3834 -0.0547
H -2.1745 3.8989 2.1854

19
O=CCC(=O)/C=C\CC(=O)O conformer 2, 0.33 kcal/mol
O 0.5368 -3.6799 -0.9772
C 1.1715 -2.9273 -0.2844
C 0.5762 -2.1854 0.8978
C 0.3806 -0.7395 0.4904
O 1.2361 0.0928 0.7575
C -0.8386 -0.4413 -0.2765
C -1.4121 0.7697 -0.3582
C -0.9478 2.0368 0.2929
C -0.0637 2.8306 -0.6694
O -0.4623 3.7717 -1.2953
O 1.1909 2.3834 -0.7789
H 2.2324 -2.7131 -0.4923
H 1.2747 -2.2085 1.7318
H -0.3711 -2.6532 1.1549
H -1.3111 -1.2854 -0.7625
H -2.3123 0.8523 -0.9543
H -0.3874 1.8254 1.2021
H -1.8031 2.6646 0.5232
H 1.3104 1.6064 -0.2016

19
O=CCC(=O)/C=C\CC(=O)O conformer 3, 0.38 kcal/mol
O -1.4867 2.5144 1.4682
C -0.3291 2.7355 1.7179
C 0.8113 1.8239 1.3278
C 0.3455 0.5365 0.6890
O 0.4894 -0.5183 1.2896
C -0.2589 0.6247 -0.6500
C -0.2277 -0.3620 -1.5588
C 0.4045 -1.7128 -1.4099
C -0.6243 -2.7447 -0.9472
O -1.1104 -3.5560 -1.6843
O -0.9550 -2.6699 0.3446
H -0.0292 3.6455 2.2634
H 1.3940 1.5908 2.2192
H 1.4576 2.3811 0.6433
H -0.7211 1.5681 -0.9054
H -0.7044 -0.1722 -2.5124
H 1.2216 -1.6831 -0.6905
H 0.7746 -2.0523 -2.3725
H -0.4516 -1.9493 0.7681

19
O=CCC(=O)/C=C\CC(=O)O conformer 4, 0.42 kcal/mol
O 0.8842 -0.4305 -3.2624
C -0.2633 -0.1528 -3.5050
C -1.3306 0.0412 -2.4570
C -0.8380 -0.2090 -1.0459
O -1.2616 -1.1552 -0.4089
C 0.1442 0.7505 -0.5089
C 0.6356 0.7042 0.7369
C 0.2963 -0.3139 1.7755
C 0.9923 -0.0480 3.0823
O 1.7055 0.8875 3.3336
O 0.7138 -1.0114 3.9816
H -0.6047 -0.0261 -4.5468
H -1.7077 1.0638 -2.5561
H -2.1583 -0.6348 -2.6736
H 0.4835 1.5309 -1.1766
H 1.3506 1.4587 1.0398
H 0.5494 -1.3216 1.4428
H -0.7780 -0.3592 1.9598
H 1.1868 -0.7746 4.7891

CS(=O)(=O)CC(=O)C(=O)CB(O)O

1: C1-S2-C5-C6 -72°; S2-C5-C6-O7 87°; C5-C6-C8-O9 -17°; C6-C8-C10-B11 -72°; C8-C10-B11-O12 177°; hydrogen bond O13-H···O3 1.86 Å | 0.00
2: C1-S2-C5-C6 70°; S2-C5-C6-O7 -89°; C5-C6-C8-O9 17°; C6-C8-C10-B11 72°; C8-C10-B11-O12 5°; hydrogen bond O12-H···O4 1.87 Å | 2.90
3: C1-S2-C5-C6 107°; S2-C5-C6-O7 111°; C5-C6-C8-O9 -15°; C6-C8-C10-B11 64°; C8-C10-B11-O12 34° | 3.85

C=CC[C@H](C)CC(C)=O

1: C1-C2-C3-C4 -118°; C2-C3-C4-C5 -172°; C3-C4-C6-C7 -167°; C4-C6-C7-C8 -170° | 0.00
2: C1-C2-C3-C4 121°; C2-C3-C4-C5 -63°; C3-C4-C6-C7 -168°; C4-C6-C7-C8 -168° | 0.53
3: C1-C2-C3-C4 -116°; C2-C3-C4-C5 178°; C3-C4-C6-C7 55°; C4-C6-C7-C8 -165° | 0.83
4: C1-C2-C3-C4 -120°; C2-C3-C4-C5 -172°; C3-C4-C6-C7 -176°; C4-C6-C7-C8 59° | 0.88
5: C1-C2-C3-C4 -109°; C2-C3-C4-C5 -62°; C3-C4-C6-C7 -69°; C4-C6-C7-C8 168° | 0.98

CS[C@H](CCc1cnccn1)c1ccccc1

1: C1-S2-C3-C4 -178°; S2-C3-C4-C5 180°; C3-C4-C5-C6 83°; C4-C5-C6-C7 -123°; S2-C3-C12-C13 -119° | 0.00
2: C1-S2-C3-C4 -177°; S2-C3-C4-C5 59°; C3-C4-C5-C6 57°; C4-C5-C6-C7 -112°; S2-C3-C12-C13 -130° | 0.05
3: C1-S2-C3-C4 -179°; S2-C3-C4-C5 169°; C3-C4-C5-C6 -69°; C4-C5-C6-C7 -86°; S2-C3-C12-C13 -128° | 0.55
4: C1-S2-C3-C4 -178°; S2-C3-C4-C5 178°; C3-C4-C5-C6 -177°; C4-C5-C6-C7 -97°; S2-C3-C12-C13 -123° | 0.78
5: C1-S2-C3-C4 -179°; S2-C3-C4-C5 64°; C3-C4-C5-C6 177°; C4-C5-C6-C7 109°; S2-C3-C12-C13 -121° | 1.24

C[S@](=O)CC(=O)/N=C/S(C)(=O)=O

1: C1-S2-C4-C5 71°; S2-C4-C5-O6 -82°; C4-C5-N7-C8 -95°; N7-C8-S9-C10 8° | 0.00
2: C1-S2-C4-C5 94°; S2-C4-C5-O6 112°; C4-C5-N7-C8 108°; N7-C8-S9-C10 -27° | 1.84
3: C1-S2-C4-C5 64°; S2-C4-C5-O6 -97°; C4-C5-N7-C8 -117°; N7-C8-S9-C10 -62° | 2.23